Computed vibrations (gas phase, harmonic)

**NC(=O)[C@@H]1[C@H](CO)CC[C@@H]1/N=C/c1ccccc1, C14H18N2O2**

Harmonic vibrations (cm^-1): 22, 36, 43, 74, 78, 102, 132, 174, 180, 218, 232, 258, 285, 340, 368, 408, 410, 449, 468, 515, 527, 545, 590, 602, 625, 641, 649, 677, 703, 719, 735, 768, 804, 860, 866, 878, 890, 922, 934, 973, 993, 994, 1000, 1012, 1017, 1026, 1046, 1062, 1094, 1100, 1132, 1137, 1150, 1168, 1175, 1187, 1192, 1223, 1241, 1250, 1275, 1285, 1304, 1322, 1331, 1348, 1351, 1360, 1366, 1369, 1408, 1417, 1440, 1452, 1486, 1493, 1508, 1517, 1532, 1629, 1636, 1652, 1702, 1730, 2975, 3017, 3017, 3031, 3048, 3067, 3080, 3085, 3099, 3118, 3174, 3187, 3197, 3207, 3213, 3490, 3663, 3717
Zero-point energy: 803 kJ/mol
Entropy at 298.15 K (vibrations below 60 cm^-1 counted as 60): 540.8 J/(mol K)
Rotational constants (GHz): 1.039, 0.179, 0.171

**C1C[C@@H]2OCC[C@@H]2CO1, C7H12O2**

Harmonic vibrations (cm^-1): 38, 168, 181, 298, 323, 392, 446, 508, 625, 712, 732, 807, 818, 887, 904, 933, 960, 970, 1025, 1039, 1053, 1070, 1103, 1155, 1158, 1174, 1222, 1238, 1260, 1267, 1276, 1320, 1334, 1359, 1364, 1382, 1390, 1396, 1421, 1431, 1471, 1498, 1503, 1512, 1537, 2975, 2985, 3013, 3036, 3050, 3063, 3081, 3089, 3100, 3102, 3115, 3116
Zero-point energy: 493 kJ/mol
Entropy at 298.15 K (vibrations below 60 cm^-1 counted as 60): 360.6 J/(mol K)
Rotational constants (GHz): 2.924, 1.573, 1.251

**C1C[C@@H]2OCC[C@H]2CO1, C7H12O2**

Harmonic vibrations (cm^-1): 86, 177, 210, 332, 335, 355, 441, 502, 526, 652, 684, 822, 836, 880, 918, 950, 972, 976, 1012, 1016, 1105, 1122, 1135, 1148, 1167, 1192, 1203, 1229, 1245, 1273, 1292, 1304, 1330, 1347, 1353, 1375, 1390, 1403, 1423, 1435, 1492, 1502, 1506, 1512, 1534, 2926, 2978, 2983, 3039, 3045, 3054, 3058, 3095, 3108, 3109, 3118, 3122
Zero-point energy: 492 kJ/mol
Entropy at 298.15 K (vibrations below 60 cm^-1 counted as 60): 357.7 J/(mol K)
Rotational constants (GHz): 3.220, 1.418, 1.055

**C(/C=C/c1ccco1)=N/[C@@H]1CO1, C9H9NO2**

Harmonic vibrations (cm^-1): 41, 46, 66, 100, 164, 191, 273, 310, 338, 384, 493, 556, 604, 680, 717, 756, 760, 805, 817, 854, 868, 885, 899, 951, 961, 975, 1002, 1034, 1078, 1102, 1115, 1147, 1157, 1173, 1192, 1230, 1282, 1296, 1306, 1322, 1401, 1429, 1440, 1520, 1528, 1594, 1679, 1687, 3092, 3116, 3146, 3163, 3214, 3240, 3259, 3270, 3293
Zero-point energy: 431 kJ/mol
Entropy at 298.15 K (vibrations below 60 cm^-1 counted as 60): 434.0 J/(mol K)
Rotational constants (GHz): 2.689, 0.398, 0.353